## Electron affinities of radicals, calculated (isolated molecules, 298.15 K, from a machine-learned potential, ±0.5 kcal/mol)

radical	anion	electron affinity (kcal/mol)
C=C[C](C=O)C1CC1	C=C[C-](C=O)C1CC1	44.2
[CH2]C(=O)OCCB(O)O	[CH2-]C(=O)OCCB(O)O	55.7
CC(=O)OCCB([O])O	CC(=O)OCCB([O-])O	74.8
CSCOC([O])=O	CSCOC(=O)[O-]	89.8